Computed effects of one substituent (gas phase, 298.15 K, machine-learned potential, ±0.02 eV)

Bond dissociation enthalpy:

substituent: molecule, product, bond dissociation enthalpy (eV)
2-thienyl: CCC(Br)c1cccs1, CC[CH]c1cccs1 + [Br], 2.436
vinyl: C=CC(Br)CC, C=C[CH]CC + [Br], 2.503
4-chlorophenyl: CCC(Br)c1ccc(Cl)cc1, CC[CH]c1ccc(Cl)cc1 + [Br], 2.560
phenyl: CCC(Br)c1ccccc1, CC[CH]c1ccccc1 + [Br], 2.582
acetyl: CCC(Br)C(C)=O, CC[CH]C(C)=O + [Br], 2.678
methylthio: CCC(Br)SC, CC[CH]SC + [Br], 2.802
bromo: CCC(Br)Br, CC[CH]Br + [Br], 2.874
amino: CCC(N)Br, CC[CH]N + [Br], 3.035
difluoromethyl: CCC(Br)C(F)F, CC[CH]C(F)F + [Br], 3.040
tert-butyl: CCC(Br)C(C)(C)C, CC[CH]C(C)(C)C + [Br], 3.087
fluoromethyl: CCC(Br)CF, CC[CH]CF + [Br], 3.101
methyl: CCC(C)Br, C[CH]CC + [Br], 3.108

dimethylamino: CN(C)c1cc(CN)on1, CN(C)c1[c]c(CN)on1 + [H], 5.212
tert-butyl: CC(C)(C)c1cc(CN)on1, CC(C)(C)c1[c]c(CN)on1 + [H], 5.225
phenyl: NCc1cc(-c2ccccc2)no1, NCc1[c]c(-c2ccccc2)no1 + [H], 5.230
isopropyl: CC(C)c1cc(CN)on1, CC(C)c1[c]c(CN)on1 + [H], 5.232
4-cyanophenyl: N#Cc1ccc(-c2cc(CN)on2)cc1, N#Cc1ccc(-c2[c]c(CN)on2)cc1 + [H], 5.238
vinyl: C=Cc1cc(CN)on1, C=Cc1[c]c(CN)on1 + [H], 5.242
benzyl: NCc1cc(Cc2ccccc2)no1, NCc1[c]c(Cc2ccccc2)no1 + [H], 5.259
H: NCc1ccno1, NCc1[c]cno1 + [H], 5.262
methylthio: CSc1cc(CN)on1, CSc1[c]c(CN)on1 + [H], 5.274
acetamido: CC(=O)Nc1cc(CN)on1, CC(=O)Nc1[c]c(CN)on1 + [H], 5.293
cyano: N#Cc1cc(CN)on1, N#Cc1[c]c(CN)on1 + [H], 5.330
nitro: NCc1cc([N+](=O)[O-])no1, NCc1[c]c([N+](=O)[O-])no1 + [H], 5.361

Deprotonation enthalpy:

substituent: molecule, product, deprotonation enthalpy (eV)
bromo: CSCC(O)CBr, CSCC([O-])CBr, 15.482
acetyl: CSCC(O)CC(C)=O, CSCC([O-])CC(C)=O, 15.585
trifluoromethyl: CSCC(O)CC(F)(F)F, CSCC([O-])CC(F)(F)F, 15.619
fluoro: CSCC(O)CF, CSCC([O-])CF, 15.697
methylthio: CSCC(O)CSC, CSCC([O-])CSC, 15.721
ethynyl: C#CCC(O)CSC, C#CCC([O-])CSC, 15.761
methoxycarbonyl: COC(=O)CC(O)CSC, COC(=O)CC([O-])CSC, 15.770
amino: CSCC(O)CN, CSCC([O-])CN, 15.828
acetoxy: CSCC(O)COC(C)=O, CSCC([O-])COC(C)=O, 15.833
aminomethyl: CSCC(O)CCN, CSCC([O-])CCN, 15.836
ethyl: CCCC(O)CSC, CCCC([O-])CSC, 15.999
methyl: CCC(O)CSC, CCC([O-])CSC, 16.018